Proton affinities, computed (isolated molecules, 298.15 K, ±0.5 kcal/mol)

**NNc1occ2nc(C=Cc3ccccc3C=O)nc([N+](=O)[O-])c12**

| ion formed | atom | proton affinity (kcal/mol) |
| --- | --- | --- |
| NNc1occ2[nH+]c(C=Cc3ccccc3C=O)nc([N+](=O)[O-])c12 | N | 229.1 |
| NNc1occ2nc(C=Cc3ccccc3C=O)[nH+]c([N+](=O)[O-])c12 | N | 227.9 |
| [NH3+]Nc1occ2nc(C=Cc3ccccc3C=O)nc([N+](=O)[O-])c12 | N | 209.1 |
| NNc1occ2nc(C=Cc3ccccc3C=[OH+])nc([N+](=O)[O-])c12 | O | 207.1 |
| N[NH2+]c1occ2nc(C=Cc3ccccc3C=O)nc([N+](=O)[O-])c12 | N | 204.8 |

**COC(=O)C1CCN(CO)C1**

| ion formed | atom | proton affinity (kcal/mol) |
| --- | --- | --- |
| COC(=O)C1CC[NH+](CO)C1 | N | 233.0 |

**CCC=CC(=O)CCC**

| ion formed | atom | proton affinity (kcal/mol) |
| --- | --- | --- |
| CCC=CC(=[OH+])CCC | O | 209.1 |

**O=C1OC(Cl)CC1Br**

| ion formed | atom | proton affinity (kcal/mol) |
| --- | --- | --- |
| [OH+]=C1OC(Cl)CC1Br | O | 189.7 |

**O=P(O)(O)OC(Br)CO**

| ion formed | atom | proton affinity (kcal/mol) |
| --- | --- | --- |
| OCC(Br)OP(O)(O)=[OH+] | O | 207.7 |
| O=P(O)(O)[OH+]C(Br)CO | O | 175.3 |